# Effects of one substituent (computed, isolated molecules, 298.15 K, ±0.5 kcal/mol)

## Bond dissociation enthalpy

substituent      molecule                   product                            bond dissociation enthalpy (kcal/mol)
H                CCNc1ccccc1                CCNc1[c]cccc1 + [H]                112.6
methoxycarbonyl  CCNc1cccc(C(=O)OC)c1       CCNc1[c]ccc(C(=O)OC)c1 + [H]       112.8
ethyl            CCNc1cccc(CC)c1            CCNc1[c]ccc(CC)c1 + [H]            112.9
hydroxymethyl    CCNc1cccc(CO)c1            CCNc1[c]ccc(CO)c1 + [H]            112.9
aminomethyl      CCNc1cccc(CN)c1            CCNc1[c]ccc(CN)c1 + [H]            112.9
carboxy          CCNc1cccc(C(=O)O)c1        CCNc1[c]ccc(C(=O)O)c1 + [H]        112.9
acetyl           CCNc1cccc(C(C)=O)c1        CCNc1[c]ccc(C(C)=O)c1 + [H]        112.9
methyl           CCNc1cccc(C)c1             CCNc1[c]ccc(C)c1 + [H]             112.9
carbamoyl        CCNc1cccc(C(N)=O)c1        CCNc1[c]ccc(C(N)=O)c1 + [H]        112.9
isopropyl        CCNc1cccc(C(C)C)c1         CCNc1[c]ccc(C(C)C)c1 + [H]         112.9
phenyl           CCNc1cccc(-c2ccccc2)c1     CCNc1[c]ccc(-c2ccccc2)c1 + [H]     113.0
tert-butyl       CCNc1cccc(C(C)(C)C)c1      CCNc1[c]ccc(C(C)(C)C)c1 + [H]      113.0
formyl           CCNc1cccc(C=O)c1           CCNc1[c]ccc(C=O)c1 + [H]           113.0
ethynyl          C#Cc1cccc(NCC)c1           C#Cc1cc[c]c(NCC)c1 + [H]           113.0
methylsulfonyl   CCNc1cccc(S(C)(=O)=O)c1    CCNc1[c]ccc(S(C)(=O)=O)c1 + [H]    113.1
vinyl            C=Cc1cccc(NCC)c1           C=Cc1cc[c]c(NCC)c1 + [H]           113.1
trifluoromethyl  CCNc1cccc(C(F)(F)F)c1      CCNc1[c]ccc(C(F)(F)F)c1 + [H]      113.1
cyano            CCNc1cccc(C#N)c1           CCNc1[c]ccc(C#N)c1 + [H]           113.2
cyclopropyl      CCNc1cccc(C2CC2)c1         CCNc1[c]ccc(C2CC2)c1 + [H]         113.2
benzyl           CCNc1cccc(Cc2ccccc2)c1     CCNc1[c]ccc(Cc2ccccc2)c1 + [H]     113.3
bromo            CCNc1cccc(Br)c1            CCNc1[c]ccc(Br)c1 + [H]            113.4
acetoxy          CCNc1cccc(OC(C)=O)c1       CCNc1[c]ccc(OC(C)=O)c1 + [H]       113.4
mercapto         CCNc1cccc(S)c1             CCNc1[c]ccc(S)c1 + [H]             113.4
acetamido        CCNc1cccc(NC(C)=O)c1       CCNc1[c]ccc(NC(C)=O)c1 + [H]       113.4
nitro            CCNc1cccc([N+](=O)[O-])c1  CCNc1[c]ccc([N+](=O)[O-])c1 + [H]  113.4
chloro           CCNc1cccc(Cl)c1            CCNc1[c]ccc(Cl)c1 + [H]            113.5
amino            CCNc1cccc(N)c1             CCNc1[c]ccc(N)c1 + [H]             113.7
methylthio       CCNc1cccc(SC)c1            CCNc1[c]ccc(SC)c1 + [H]            113.8
fluoro           CCNc1cccc(F)c1             CCNc1[c]ccc(F)c1 + [H]             113.8
hydroxy          CCNc1cccc(O)c1             CCNc1[c]ccc(O)c1 + [H]             113.8
dimethylamino    CCNc1cccc(N(C)C)c1         CCNc1[c]ccc(N(C)C)c1 + [H]         113.8
methoxy          CCNc1cccc(OC)c1            CCNc1[c]ccc(OC)c1 + [H]            113.9

## Proton affinity

substituent      molecule                        product                             proton affinity (kcal/mol)
cyano            CC(C)(C)c1ccc(C#N)nn1           CC(C)(C)c1ccc(C#N)[nH+]n1           211.3
nitro            CC(C)(C)c1ccc([N+](=O)[O-])nn1  CC(C)(C)c1ccc([N+](=O)[O-])[nH+]n1  211.5
trifluoromethyl  CC(C)(C)c1ccc(C(F)(F)F)nn1      CC(C)(C)c1ccc(C(F)(F)F)[nH+]n1      215.7
fluoro           CC(C)(C)c1ccc(F)nn1             CC(C)(C)c1ccc(F)[nH+]n1             215.9
methylsulfonyl   CC(C)(C)c1ccc(S(C)(=O)=O)nn1    CC(C)(C)c1ccc(S(C)(=O)=O)[nH+]n1    217.4
formyl           CC(C)(C)c1ccc(C=O)nn1           CC(C)(C)c1ccc(C=O)[nH+]n1           218.6
carboxy          CC(C)(C)c1ccc(C(=O)O)nn1        CC(C)(C)c1ccc(C(=O)O)[nH+]n1        219.7
chloro           CC(C)(C)c1ccc(Cl)nn1            CC(C)(C)c1ccc(Cl)[nH+]n1            219.8
carbamoyl        CC(C)(C)c1ccc(C(N)=O)nn1        CC(C)(C)c1ccc(C(N)=O)[nH+]n1        220.6
bromo            CC(C)(C)c1ccc(Br)nn1            CC(C)(C)c1ccc(Br)[nH+]n1            220.8
hydroxy          CC(C)(C)c1ccc(O)nn1             CC(C)(C)c1ccc(O)[nH+]n1             221.9
acetyl           CC(=O)c1ccc(C(C)(C)C)nn1        CC(=O)c1ccc(C(C)(C)C)n[nH+]1        222.8
mercapto         CC(C)(C)c1ccc(S)nn1             CC(C)(C)c1ccc(S)[nH+]n1             223.7
H                CC(C)(C)c1cccnn1                CC(C)(C)c1ccc[nH+]n1                224.8
ethynyl          C#Cc1ccc(C(C)(C)C)nn1           C#Cc1ccc(C(C)(C)C)n[nH+]1           225.7
methoxy          COc1ccc(C(C)(C)C)nn1            COc1ccc(C(C)(C)C)n[nH+]1            226.7
methoxycarbonyl  COC(=O)c1ccc(C(C)(C)C)nn1       COC(=O)c1ccc(C(C)(C)C)n[nH+]1       227.0
methylthio       CSc1ccc(C(C)(C)C)nn1            CSc1ccc(C(C)(C)C)n[nH+]1            228.2
acetoxy          CC(=O)Oc1ccc(C(C)(C)C)nn1       CC(=O)Oc1ccc(C(C)(C)C)n[nH+]1       228.5
vinyl            C=Cc1ccc(C(C)(C)C)nn1           C=Cc1ccc(C(C)(C)C)n[nH+]1           228.6
methyl           Cc1ccc(C(C)(C)C)nn1             Cc1ccc(C(C)(C)C)n[nH+]1             229.7
hydroxymethyl    CC(C)(C)c1ccc(CO)nn1            CC(C)(C)c1ccc(CO)[nH+]n1            230.3
ethyl            CCc1ccc(C(C)(C)C)nn1            CCc1ccc(C(C)(C)C)n[nH+]1            230.7
cyclopropyl      CC(C)(C)c1ccc(C2CC2)nn1         CC(C)(C)c1ccc(C2CC2)[nH+]n1         231.5
acetamido        CC(=O)Nc1ccc(C(C)(C)C)nn1       CC(=O)Nc1ccc(C(C)(C)C)n[nH+]1       231.7
amino            CC(C)(C)c1ccc(N)nn1             CC(C)(C)c1ccc(N)[nH+]n1             231.7
isopropyl        CC(C)c1ccc(C(C)(C)C)nn1         CC(C)c1ccc(C(C)(C)C)n[nH+]1         231.8
phenyl           CC(C)(C)c1ccc(-c2ccccc2)nn1     CC(C)(C)c1ccc(-c2ccccc2)[nH+]n1     232.1
benzyl           CC(C)(C)c1ccc(Cc2ccccc2)nn1     CC(C)(C)c1ccc(Cc2ccccc2)[nH+]n1     234.5
aminomethyl      CC(C)(C)c1ccc(CN)nn1            CC(C)(C)c1ccc(CN)[nH+]n1            236.2
dimethylamino    CN(C)c1ccc(C(C)(C)C)nn1         CN(C)c1ccc(C(C)(C)C)n[nH+]1         238.3

substituent                molecule                  product                        proton affinity (kcal/mol)
fluoro                     CC(F)OO                   CC(F)O[OH2+]                   162.8
cyano                      CC(C#N)OO                 CC(C#N)O[OH2+]                 162.9
trifluoromethyl            CC(OO)C(F)(F)F            CC(O[OH2+])C(F)(F)F            167.3
trifluoromethoxy           CC(OO)OC(F)(F)F           CC(O[OH2+])OC(F)(F)F           167.8
bromo                      CC(Br)OO                  CC(Br)O[OH2+]                  168.8
H                          CCOO                      CCO[OH2+]                      172.4
4-cyanophenyl              CC(OO)c1ccc(C#N)cc1       CC(O[OH2+])c1ccc(C#N)cc1       173.2
ethynyl                    C#CC(C)OO                 C#CC(C)O[OH2+]                 175.2
4-(trifluoromethyl)phenyl  CC(OO)c1ccc(C(F)(F)F)cc1  CC(O[OH2+])c1ccc(C(F)(F)F)cc1  175.6
ethyl                      CCC(C)OO                  CCC(C)O[OH2+]                  175.7
isopropyl                  CC(C)C(C)OO               CC(C)C(C)O[OH2+]               176.9
cyanomethyl                CC(CC#N)OO                CC(CC#N)O[OH2+]                177.1
tert-butyl                 CC(OO)C(C)(C)C            CC(O[OH2+])C(C)(C)C            177.9
4-chlorophenyl             CC(OO)c1ccc(Cl)cc1        CC(O[OH2+])c1ccc(Cl)cc1        178.8
4-fluorophenyl             CC(OO)c1ccc(F)cc1         CC(O[OH2+])c1ccc(F)cc1         179.1
propynyl                   CC#CC(C)OO                CC#CC(C)O[OH2+]                180.7
2-thienyl                  CC(OO)c1cccs1             CC(O[OH2+])c1cccs1             181.2
isopropenyl                C=C(C)C(C)OO              C=C(C)C(C)O[OH2+]              181.3
cyclopropyl                CC(OO)C1CC1               CC(O[OH2+])C1CC1               182.5
4-methylphenyl             Cc1ccc(C(C)OO)cc1         Cc1ccc(C(C)O[OH2+])cc1         184.1
2-furyl                    CC(OO)c1ccco1             CC(O[OH2+])c1ccco1             184.7
allyl                      C=CCC(C)OO                C=CCC(C)O[OH2+]                185.5
4-aminophenyl              CC(OO)c1ccc(N)cc1         CC(O[OH2+])c1ccc(N)cc1         188.8
benzyl                     CC(Cc1ccccc1)OO           CC(Cc1ccccc1)O[OH2+]           188.9